## Geometry, computed (isolated molecules, Å, at the energy minimum)

26
C7H13NO4S
C 0.67 0.65 -1.32
S 0.11 -1.94 0.52
H -0.57 -3.95 1.42
C -0.50 0.40 -2.26
O 1.45 -1.99 1.04
H -0.77 -2.63 2.60
O -0.13 -2.35 -0.84
H 2.65 2.44 2.16
H -1.95 -2.83 1.26
H 2.26 0.31 1.03
O -1.22 2.57 -2.66
C -0.91 -2.93 1.57
H -0.35 1.72 0.23
C -0.55 -0.31 0.75
C 0.29 0.83 0.16
C 1.75 2.27 1.59
H 1.20 1.54 -1.64
O -2.47 1.31 -1.41
H 1.36 -0.20 -1.43
C 1.53 1.11 0.97
H -0.65 -0.16 1.83
H 1.03 3.07 1.55
H -1.55 -0.32 0.31
H -0.17 0.41 -3.29
H -1.02 -0.52 -2.03
N -1.48 1.51 -2.11
SMILES: C=C[C@@H](CC[N+](=O)[O-])CS(C)(=O)=O

20
C6H10ClNO2
H 0.75 0.96 -0.91
H 2.52 -1.41 -0.24
O 0.30 -1.06 -2.38
H 0.59 -1.05 1.37
C -2.78 0.88 0.88
N 1.33 -1.54 -1.94
C 0.71 0.69 0.14
C 0.50 -0.80 0.31
H 1.33 -2.72 -0.24
H -3.73 0.76 0.39
H -2.73 0.65 1.94
O 2.26 -1.96 -2.61
C -1.71 1.31 0.22
C 1.48 -1.66 -0.45
C -0.36 1.51 0.85
H -0.08 2.57 0.78
H -1.79 1.54 -0.83
H -0.39 1.25 1.91
Cl 2.32 1.14 0.80
H -0.52 -1.04 -0.00
SMILES: C=CC[C@@H](Cl)CC[N+](=O)[O-]

28
C12H15F
C -1.17 0.26 -0.76
C 1.03 -1.94 0.71
H -0.81 0.18 0.26
C -3.21 1.45 0.07
C 1.63 -2.01 1.96
H 3.20 -1.27 3.23
H 1.23 -2.68 2.71
F -1.94 -0.89 -0.99
C 2.64 -0.30 0.03
C -3.43 2.39 0.98
C 1.53 -1.09 -0.28
H -4.26 2.33 1.67
C 0.87 -0.98 -1.62
H 0.58 1.16 -1.57
H 4.10 0.25 1.50
H -3.88 0.60 0.01
C 2.73 -1.22 2.26
C 3.24 -0.36 1.28
H -2.78 3.25 1.07
H 3.05 0.36 -0.72
H -2.45 1.49 -1.93
C -0.02 0.26 -1.74
H -1.47 2.37 -0.75
H 0.17 -2.56 0.48
H 0.27 -1.87 -1.81
C -2.07 1.47 -0.90
H -0.42 0.32 -2.75
H 1.64 -0.94 -2.40
SMILES: C=CC[C@@H](F)CCc1ccccc1